Deprotonation enthalpies of COC(=O)C1CCN(Br)CC1 (computed, gas phase, 298.15 K, ±0.5 kcal/mol)

ion formed: atom | deprotonation enthalpy (kcal/mol)
- COC(=O)[C-]1CCN(Br)CC1: C | 363.7